## Geometry (computed, gas phase, Å, at the energy minimum)

43
C15H21ClN2O3S
C -2.1246 -1.8994 -0.8880
C -0.2913 2.8249 3.1375
H 1.0712 -0.6089 -3.0309
N 0.9774 3.0627 3.4788
H -1.7713 2.4638 1.6233
C -1.2489 -2.4395 0.2669
O 1.8545 2.6385 -1.8792
H 2.8384 -1.7206 -0.7957
H 1.1717 -3.5453 -0.6181
H 2.8731 3.3725 2.7520
H -2.3940 -0.5874 2.6469
S 0.6191 1.9427 -1.7301
H -2.2467 -2.6527 -1.6640
C 0.9947 0.3220 -1.0885
C 0.1926 2.8024 0.7957
H 2.5794 -2.4503 -2.3709
H -1.1903 -2.4631 2.4169
C 1.5194 3.0645 1.1259
C 2.1056 -1.8502 -1.5940
H -3.1167 -1.6537 -0.5150
H -2.0873 0.2109 -1.4939
C -0.2324 -0.3792 -0.5115
C 0.1172 -1.7852 -0.0035
H -0.5887 0.1788 0.3529
H 2.6048 0.0568 -2.4910
H -1.0755 -0.8148 -2.4715
O -0.2987 1.8348 -2.8176
H -1.1362 -3.5245 0.2046
H -0.9964 2.7370 3.9545
N -0.2510 2.6788 -0.5323
C -1.4177 -0.6453 -1.4523
H 2.2696 3.1894 0.3608
Cl 1.1446 -1.6731 1.4739
C -0.7316 2.6797 1.8311
H 0.1983 -2.7968 -1.8757
H -1.2374 2.4900 -0.6395
O -2.1800 -0.7718 1.7313
H -2.7867 -2.7536 1.6984
C 1.8467 3.1741 2.4717
C -1.8711 -2.1592 1.6210
H 1.6881 0.5238 -0.2664
C 0.8878 -2.5863 -1.0525
C 1.7203 -0.4872 -2.1618

Structure: O=S(=O)(Nc1ccncc1)[C@@H]1CCC[C@]2(Cl)[C@@H](CO)CC[C@H]12

30
C13H11N3O2S
O -2.3927 -2.2867 -0.5382
H 0.6613 -2.4766 2.5549
C 0.6297 -1.4087 2.7040
H 2.4522 -1.3187 3.8232
C 1.6232 -0.7523 3.4189
H -1.2165 1.3502 2.0578
C 0.8093 0.5616 -2.0872
C -1.6023 1.7181 -2.8613
H 0.6214 2.3274 3.3951
C -0.4193 -0.6493 2.1930
H 1.7732 2.1464 -3.2261
N -1.4670 -1.2398 1.4527
C -1.6632 0.5973 -2.0772
H -2.2316 -0.6074 1.2542
H -2.5185 2.1881 -3.1897
C 1.8212 -0.2316 -1.5410
C 0.6099 1.2654 3.1872
C -0.4269 0.7191 2.4429
S -1.1252 -2.1203 0.0851
H -2.6084 0.1578 -1.7914
C 0.8336 1.7192 -2.9042
H 2.8913 -0.1656 -1.6198
H -0.3662 3.1635 -3.8945
H 1.6927 -1.9521 -0.3264
O -0.3063 -3.2173 0.4880
C -0.3586 2.2798 -3.2724
C -0.1363 -1.1162 -0.8944
N 1.2275 -1.2140 -0.8292
C -0.4428 0.0028 -1.6729
N 1.6352 0.5599 3.6690

Structure: O=S(=O)(Nc1ccncc1)c1[nH]cc2ccccc12

27
C8H9ClN4O4S
N 0.7381 -3.8466 -2.9650
O -0.7921 -0.1609 1.8739
N 0.9353 -3.3952 -0.6331
H 1.0556 -2.2614 -4.2432
C 1.2816 -1.6371 -2.2084
C -1.7587 2.7376 0.9547
H -2.7398 2.2872 0.8289
H -2.4538 5.4851 0.1071
H 0.4932 -5.2222 -1.4560
C 1.2109 -2.1243 -0.9060
C 0.7164 -4.1886 -1.6827
O 2.0166 0.5235 1.6917
N 1.4634 -1.3625 0.2432
N -1.5588 3.9699 0.7020
H 1.5196 -0.6099 -2.4249
C -0.6147 1.9350 1.4511
H 0.2776 2.5510 1.5140
O -2.7344 4.5826 0.2752
H -0.1267 1.0757 3.4413
Cl -1.3038 0.1958 -0.6980
C -0.9003 1.0513 2.6797
S 1.3829 0.2510 0.4462
C 1.0256 -2.5610 -3.2041
O 1.7692 0.9020 -0.7560
H -1.8946 1.1370 3.1107
H 1.3755 -1.8883 1.1031
C -0.3835 0.5733 0.7547

Structure: O=S(=O)(Nc1ccncn1)[C@@]1(Cl)OC[C@@H]1/C=N/O

27
C8H9ClN4O4S
C 1.7600 0.6385 -0.8800
N -1.8068 -0.4188 1.3678
N -0.8637 0.8778 -0.2471
C 1.5228 -1.2421 -0.0764
Cl 3.1552 1.5868 -1.3846
H -2.6744 -1.5462 2.8474
C 0.5059 -1.0386 -2.4869
C -0.5396 1.4506 2.1382
O -0.0513 1.8280 -2.3501
H 2.5635 -1.0129 -1.9856
C 1.6091 -0.7578 -1.5288
H 0.5640 -0.6643 -3.5040
N -0.4893 -1.7284 -2.0905
H 0.5240 -1.5215 0.2493
N -1.6207 -0.0051 3.7080
H -1.2902 0.1723 -0.8361
H -2.0944 -2.4399 -2.7048
O -1.4117 -1.9070 -3.1199
C -1.0517 0.6486 1.1212
H 2.2616 -1.9741 0.2349
C -0.8604 1.0610 3.4242
C -2.0544 -0.6816 2.6528
O 0.5820 2.8908 -0.1826
S 0.3110 1.7465 -0.9771
O 1.8764 0.0936 0.4053
H 0.0680 2.3155 1.9356
H -0.4948 1.6282 4.2698

Structure: O=S(=O)(Nc1ccncn1)[C@@]1(Cl)OC[C@H]1/C=N/O

27
C8H9ClN4O4S
O 0.6895 -0.5502 2.0654
H -4.7940 -0.6224 -1.6521
N 3.8635 -2.2129 0.4448
H 2.9915 0.6567 1.2764
C -2.4423 0.7027 0.3209
N -1.2731 0.5116 1.0722
O 1.4490 1.3211 0.0045
C -4.0469 2.1853 -0.2573
N -2.9170 1.9404 0.4079
H -2.7033 -1.3012 -0.4601
S -0.1047 -0.6056 0.8855
C 0.9658 0.0794 -0.4219
C 2.6811 -1.8430 0.1449
H -0.9608 1.3484 1.5484
H 2.7080 -0.5289 -1.5280
H 5.6204 -1.5922 0.3859
C 2.3752 -0.5282 -0.4910
N -4.7411 1.3320 -0.9999
H 3.5441 1.3746 -0.2796
H 1.9035 -2.5623 0.3625
O 4.7867 -1.2098 0.1039
H -4.4309 3.1935 -0.1822
C -4.2395 0.0920 -1.0583
O -0.6786 -1.8223 0.4228
C 2.7914 0.7714 0.2154
Cl 0.0464 0.1656 -1.9244
C -3.0838 -0.2958 -0.4065

Structure: O=S(=O)(Nc1ccncn1)[C@@]1(Cl)OC[C@H]1/C=N\O

28
C8H8F3N3O3S3
O 0.3540 -0.3635 -2.9390
C 3.2355 0.5189 2.0998
N 1.9635 2.3299 0.5445
F -3.2784 1.1165 0.2053
C -2.8190 1.1435 -1.0347
C 2.5888 2.6336 1.6832
C -1.7479 -2.2067 1.2443
S -0.8703 -0.6282 1.0650
H -1.0684 -2.5290 -1.4463
S 0.6006 -0.5395 -1.5507
C 2.6381 0.0749 0.9351
H 2.6670 -0.9565 0.6283
H -2.2366 -2.2056 2.2156
H -1.0458 -3.0347 1.1759
N 3.2224 1.7976 2.4965
O 1.2950 -1.6741 -1.0468
H -2.2938 -1.4986 -2.2073
C 1.9903 1.0516 0.1839
O -1.5192 0.7671 -1.1414
C -1.0447 -0.5130 -0.7319
C -1.7974 -1.7376 -1.2723
N 1.3532 0.8140 -1.0442
H 0.9869 1.6570 -1.4686
H 2.5681 3.6757 1.9709
S -2.9893 -2.2955 -0.0469
H 3.7547 -0.1775 2.7445
F -3.6279 0.3945 -1.7830
F -2.8796 2.3851 -1.4797

Structure: O=S(=O)(Nc1ccncn1)[C@@]1(OC(F)(F)F)CSCS1